# Geometry and vibrations of CCC(=O)OC(=O)CP(C)C, C7H13O3P, calculated (gas phase, Å, at the energy minimum)

Harmonic vibrations (cm^-1): 33, 35, 59, 65, 82, 131, 179, 194, 206, 214, 231, 257, 277, 322, 365, 439, 526, 548, 636, 690, 696, 733, 762, 802, 812, 832, 843, 902, 914, 955, 970, 1030, 1098, 1109, 1122, 1167, 1221, 1233, 1292, 1321, 1336, 1395, 1428, 1445, 1465, 1466, 1469, 1477, 1480, 1504, 1511, 1821, 1837, 3027, 3029, 3057, 3059, 3072, 3097, 3117, 3118, 3126, 3129, 3138, 3141, 3143
Zero-point energy: 121.8 kcal/mol
Entropy at 298.15 K (vibrations below 60 cm^-1 counted as 60): 495.4 J/(mol K)
Rotational constants (GHz): 1.266, 0.637, 0.517

24
C7H13O3P
C -2.4155 1.0079 -2.7233
C -1.5860 1.6173 -1.6095
C -0.2155 1.0156 -1.5221
O 0.2162 0.1283 -2.2006
O 0.5226 1.6648 -0.5635
C 1.6555 1.0955 0.0143
O 2.5080 1.8354 0.3994
C 1.6266 -0.3846 0.2419
P 0.1035 -0.8979 1.1741
C 0.5437 -2.6616 1.4091
C 0.5506 -0.2367 2.8256
H -1.9369 1.1539 -3.6890
H -3.4011 1.4671 -2.7526
H -2.5361 -0.0623 -2.5722
H -1.4629 2.6941 -1.7310
H -2.0508 1.4731 -0.6328
H 1.6052 -0.8992 -0.7165
H 2.5329 -0.6452 0.7863
H -0.1745 -3.1189 2.0887
H 1.5468 -2.7823 1.8199
H 0.4816 -3.1815 0.4541
H -0.1892 -0.5653 3.5546
H 0.5363 0.8526 2.8007
H 1.5391 -0.5701 3.1442